Enthalpies of isomers, computed (gas phase, 298.15 K)

C17H30NO3PSSi (±1.4 kJ/mol):

isomer: relative enthalpy (kJ/mol)
- C#C[C@]12NC[C@H](C(=O)COC)[C@H]([Si](C)(C)CP(C)C)[C@@H]1COCS2: 10.6
- C#C[C@]12NC[C@H](C(=O)COC)[C@@H]([Si](C)(C)CP(C)C)[C@@H]1COCS2: 2.8
- C#C[C@]12NC[C@H](C(=O)COC)[C@H]([Si](C)(C)CP(C)C)[C@H]1COCS2: 18.5
- C#C[C@]12NC[C@H](C(=O)COC)[C@@H]([Si](C)(C)CP(C)C)[C@H]1COCS2: 0.0

C12H10N2 (±3 kJ/mol):

- CC#C[C@H]1N[C@@H]1c1ccc(C#N)cc1: 0.0
- CC#CN1C[C@H]1c1ccc(C#N)cc1: 44.2

C12H21N2O2P (±1.1 kJ/mol):

- CO[C@H]1NC[C@]2(OC)[C@H]1CC[C@@]2(C#N)P(C)C: 0.0
- CO[C@H]1NC[C@]2(OC)[C@H]1CC[C@]2(C#N)P(C)C: 6.1
- CO[C@H]1NC[C@]2(OC)[C@@H]1CC[C@@]2(C#N)P(C)C: 45.4
- CO[C@H]1NC[C@]2(OC)[C@@H]1CC[C@]2(C#N)P(C)C: 42.5

C14H16O2 (±3 kJ/mol):

- C=C[C@H](OC(=O)CC(=C)C)c1ccccc1: 0.0
- COC(=O)c1cc(C2CC2)ccc1C1CC1: 61.9